Bonds broken and formed (calculated, gas phase, 298.15 K, bond dissociation enthalpies in kJ/mol, machine-learned potential, ±2 kJ/mol)

N#CCOC(=O)C(N)O + chloromethane (CCl) → CC(O)C(=O)OCC#N + NCl; broken C-N in N#CCOC(=O)C(N)O 314.4, C-Cl in chloromethane (CCl) 349.7; formed C-C in CC(O)C(=O)OCC#N 317.6, N-Cl in NCl 256.4; ΔH 664.1 - 574.0 = 90.1 kJ/mol